Distorted molecules: computed positions (Å) and forces (eV/Å, ±0.009); atoms in the order of the SMILES, hydrogens last

CC(=O)C/C=C/N=[N+]=[N-]:

Energy above the relaxed shape: 0.163 eV

16
positions, forces
C 1.692 -0.012 -2.433 0.000 -0.004 0.012
C 1.044 -0.656 -1.234 0.012 0.022 -0.007
O 0.800 -1.839 -1.191 -0.006 -0.019 0.003
C 0.730 0.274 -0.073 -0.012 0.019 -0.023
C -0.110 -0.359 0.982 -0.015 0.089 -0.050
C -1.233 0.197 1.432 -0.913 2.165 -0.819
N -1.993 -0.435 2.443 -0.002 0.109 -0.077
N -3.025 0.157 2.777 -0.012 -0.015 0.023
N -3.991 0.601 3.171 0.016 0.002 -0.015
H 2.032 -0.776 -3.125 -0.001 0.004 -0.001
H 2.526 0.619 -2.127 -0.004 -0.004 -0.002
H 0.965 0.631 -2.930 0.000 0.001 -0.005
H 1.698 0.584 0.335 0.022 0.007 0.007
H 0.266 1.184 -0.461 0.005 -0.029 0.015
H 0.206 -1.312 1.383 -0.028 0.018 0.001
H -1.642 1.237 1.014 0.937 -2.363 0.940

CC(=O)N[C@H]1CCC=C[C@H]1C#N:

Energy above the relaxed shape: 0.689 eV

24
positions, forces
C 1.074 -2.033 -2.808 1.862 -0.427 -1.710
C 1.313 -1.298 -1.534 -4.389 1.051 -2.562
O 2.133 -1.547 -0.751 3.846 -1.133 3.007
N 0.373 -0.325 -1.290 -1.365 0.269 -1.116
C 0.341 0.312 -0.014 -2.925 -0.065 -0.092
C -0.516 1.603 -0.064 -1.113 -2.936 1.126
C -0.416 2.314 1.230 -0.305 2.055 1.067
C -0.508 1.465 2.438 0.030 -2.755 1.310
C -0.413 0.080 2.393 -0.514 3.008 0.743
C -0.205 -0.647 1.116 -0.315 0.542 -0.877
C -1.469 -1.308 0.687 -1.264 -0.791 -1.019
N -2.447 -1.812 0.258 1.959 1.060 0.956
H 2.100 -2.210 -3.271 -1.292 0.155 0.492
H 0.471 -1.499 -3.557 0.099 -0.162 0.473
H 0.660 -3.021 -2.621 -0.134 0.079 0.140
H -0.489 -0.272 -1.872 1.257 -0.211 0.715
H 1.319 0.557 0.199 2.151 0.476 0.921
H -1.568 1.301 -0.225 0.340 0.016 -0.029
H -0.242 2.185 -0.864 0.791 1.409 -1.814
H -1.201 3.097 1.341 0.322 -0.455 -0.324
H 0.506 2.899 1.263 0.184 -0.065 0.081
H -0.683 1.929 3.450 0.279 -0.399 -1.324
H -0.551 -0.485 3.309 0.096 -0.004 -0.161
H 0.543 -1.397 1.257 0.401 -0.720 -0.003

O=CN(COC(F)(F)F)CC1CCC1:

Energy above the relaxed shape: 0.481 eV

26
positions, forces
O -1.098 3.002 1.294 -0.052 1.141 -0.300
C -1.184 1.878 1.691 0.582 -1.082 -0.201
N -0.468 0.827 1.161 -1.175 -0.102 0.963
C -0.646 -0.471 1.742 1.744 1.157 -0.703
O 0.519 -0.674 2.596 0.505 -1.950 0.230
C 0.903 -2.000 2.695 -0.665 0.685 -0.748
F 1.899 -2.118 3.540 -0.334 0.211 0.249
F 1.311 -2.517 1.528 0.220 0.429 -0.298
F -0.124 -2.792 3.039 0.121 0.292 0.602
C 0.504 1.051 0.118 -1.137 -1.182 -1.373
C -0.112 0.840 -1.297 1.197 -2.011 1.991
C 0.829 0.886 -2.479 0.062 0.798 -0.960
C -0.052 -0.224 -3.132 3.132 -1.472 -0.654
C -0.495 -0.606 -1.752 -0.880 -1.364 1.557
H -1.830 1.572 2.518 -0.194 -0.078 0.167
H -1.512 -0.498 2.350 -0.879 -0.013 0.470
H -0.655 -1.216 0.968 -0.072 -0.413 -0.178
H 1.311 0.352 0.291 0.390 -0.020 -0.117
H 0.834 2.055 0.145 0.495 1.018 0.439
H -0.972 1.426 -1.385 -1.125 1.310 -0.334
H 0.886 1.855 -2.991 0.149 -0.285 0.016
H 1.854 0.553 -2.226 -0.637 -0.010 -0.126
H -0.817 0.137 -3.749 -1.094 0.722 -0.763
H 0.537 -1.005 -3.707 -0.823 0.836 0.556
H -1.557 -0.980 -1.636 1.106 0.528 0.025
H 0.190 -1.381 -1.289 -0.634 0.852 -0.509

CO[C@H](C=O)/C=C/Oc1ccccc1:

Energy above the relaxed shape: 7.555 eV

26
positions, forces
C -3.382 1.445 1.806 -1.493 -1.630 0.900
O -3.101 0.370 2.634 4.663 -1.887 1.135
C -1.932 -0.444 1.980 -3.992 1.097 -2.429
C -1.792 -1.586 2.854 7.065 -6.531 -1.945
O -0.949 -2.690 2.500 -5.083 6.249 1.660
C -0.688 0.307 1.484 -4.442 -1.130 8.050
C -0.376 0.424 0.304 5.012 -1.934 -9.452
O 1.006 0.814 -0.069 -6.991 4.490 9.453
C 1.575 0.377 -1.019 6.828 -1.807 -9.857
C 1.797 -0.957 -1.338 -4.938 -0.228 5.761
C 2.417 -1.413 -2.385 3.358 7.305 -3.436
C 3.114 -0.381 -3.185 0.497 -6.433 -1.087
C 3.035 0.934 -2.792 8.352 -0.522 -11.279
C 2.313 1.324 -1.888 -8.008 5.636 10.892
H -2.590 2.042 1.506 1.547 1.084 -0.495
H -3.851 0.887 1.065 -1.054 0.419 -2.710
H -4.104 1.929 2.384 -1.118 1.522 0.382
H -2.514 -0.836 1.089 0.944 0.222 0.405
H -2.025 -1.529 3.871 -0.973 -0.056 1.386
H -0.260 0.746 2.331 1.562 0.723 0.669
H -0.705 -0.170 -0.606 -0.520 0.986 1.356
H 1.228 -1.637 -0.615 0.958 0.465 -1.053
H 2.461 -2.345 -2.603 0.445 -5.815 -1.495
H 3.751 -0.986 -4.068 -1.518 2.736 2.172
H 3.672 1.689 -3.562 -1.783 -1.765 2.427
H 2.145 2.498 -1.495 0.682 -3.196 -1.407

C#C[C@](O)(CC(F)F)OC:

Energy above the relaxed shape: 0.837 eV

18
positions, forces
C -1.554 1.592 -1.302 -1.107 0.956 -0.627
C -0.723 0.867 -0.883 1.571 -1.209 2.322
C 0.214 0.049 -0.075 -0.689 -1.090 0.181
O 0.560 -0.925 -0.997 -0.890 1.271 -2.110
C -0.417 -0.673 1.231 1.214 1.189 -3.717
C -1.368 -1.711 0.835 -3.819 1.780 -1.121
F -2.202 -1.914 1.936 0.483 -0.523 -0.567
F -0.853 -2.834 0.430 1.361 -2.200 0.286
O 1.309 0.732 0.392 0.607 0.587 0.554
C 2.049 1.506 -0.568 -1.279 0.597 0.875
H -2.284 2.227 -1.664 -0.845 0.730 -0.576
H 1.036 -1.571 -0.570 1.737 -2.366 1.416
H 0.399 -1.052 1.762 1.177 -0.569 0.983
H -0.901 0.091 1.717 -1.116 1.443 1.540
H -2.053 -1.429 -0.044 0.785 0.234 1.479
H 2.839 2.001 -0.029 0.458 -0.357 0.181
H 2.380 0.869 -1.355 0.380 -0.208 -0.664
H 1.410 2.326 -0.907 -0.030 -0.266 -0.435

C[Si](C)(C)/C=C/C=C\C(=O)O:

Energy above the relaxed shape: 0.289 eV

25
positions, forces
C -0.192 2.097 -0.935 0.208 -0.436 -1.380
Si 1.097 0.740 -1.257 0.446 1.771 0.455
C 2.814 1.468 -0.821 -0.583 -0.763 0.490
C 1.089 0.266 -3.051 0.346 -2.184 0.215
C 0.761 -0.684 -0.140 -1.060 -0.393 0.386
C -0.317 -0.791 0.692 -0.257 2.039 -1.045
C -0.584 -1.949 1.471 -0.655 -0.326 1.038
C -1.594 -2.147 2.357 0.614 0.611 -1.001
C -2.668 -1.185 2.628 0.521 -1.669 0.747
O -2.828 -0.119 2.135 -0.395 1.658 -0.733
O -3.497 -1.687 3.572 -0.625 0.559 -0.001
H 0.031 2.979 -1.557 0.021 -0.310 0.175
H -0.200 2.420 0.085 -0.211 0.062 0.640
H -1.177 1.732 -1.267 0.160 0.200 0.401
H 3.576 0.686 -0.910 0.019 0.230 -0.192
H 2.826 1.768 0.239 -0.075 0.047 -0.335
H 3.064 2.326 -1.436 0.098 0.027 -0.104
H 1.867 -0.573 -3.191 -1.143 1.241 -0.014
H 1.340 1.097 -3.678 0.186 0.418 -0.389
H 0.097 -0.136 -3.343 0.581 0.196 0.043
H 1.387 -1.557 -0.218 0.347 -0.359 0.112
H -1.054 0.056 0.766 0.925 -0.976 -0.043
H 0.129 -2.737 1.383 0.404 -0.530 -0.087
H -1.635 -3.065 2.879 -0.109 -0.700 0.468
H -4.187 -1.002 3.657 0.236 -0.413 0.155

C#C[C@H]1C[C@H]1/C=C/Br:

Energy above the relaxed shape: 0.487 eV

15
positions, forces
C 1.010 2.338 -0.814 -1.220 7.832 -3.601
C 1.190 1.299 -0.344 0.968 -5.771 2.653
C 1.394 -0.007 0.244 1.946 0.292 -0.640
C 0.581 -0.437 1.394 -1.849 0.968 1.843
C 0.326 -1.072 0.112 -0.208 -1.185 -2.191
C -0.866 -0.808 -0.751 -1.435 1.032 1.165
C -2.045 -0.369 -0.214 1.877 -1.012 -2.142
Br -3.520 0.026 -1.315 0.010 0.027 0.163
H 0.860 3.365 -1.289 0.306 -2.339 1.092
H 2.457 -0.372 0.234 -1.271 0.439 -0.090
H 1.018 -1.024 2.179 0.176 0.004 0.156
H -0.220 0.276 1.726 1.048 -0.711 -0.208
H 0.743 -2.063 -0.096 -0.069 0.275 0.392
H -0.768 -0.880 -1.833 0.073 -0.090 0.267
H -2.200 -0.300 0.819 -0.353 0.238 1.140

C=NO:

Energy above the relaxed shape: 1.425 eV

6
positions, forces
C -0.803 -0.150 0.230 1.958 4.021 0.461
N 0.331 0.714 0.187 -6.637 -4.209 1.874
O 1.092 0.011 -0.689 5.462 2.811 0.068
H -1.693 -0.052 0.912 1.354 0.378 -0.834
H -0.825 -0.744 -0.671 -0.240 -0.774 0.389
H 1.952 0.547 -0.398 -1.898 -2.227 -1.959